Enthalpies of isomers, computed (gas phase, 298.15 K):

**C15H19NO2S (±0.3 kcal/mol)**

isomer: enthalpy above the lowest of these (kcal/mol)
COC(=O)[C@]12C[C@H](CSc3ccccc3)CC[C@@H]1N2: 41.8
COC(=O)[C@]12C[C@@H](CSc3ccccc3)CC[C@@H]1N2: 36.9
COC(=O)[C@]12C[C@H](CSc3ccccc3)CC[C@H]1N2: 0.5
COC(=O)[C@]12C[C@@H](CSc3ccccc3)CC[C@H]1N2: 0.0

**C4H4N2OSi (±0.4 kcal/mol)**

N#Cc1cc([SiH3])no1: 1.3
N#Cc1cc([SiH3])on1: 0.0

**C6H14BNO2S (±0.2 kcal/mol)**

N[C@H]1SCCCC[C@H]1B(O)O: 0.9
N[C@H]1SCCCC[C@@H]1B(O)O: 0.0

**C13H21N2O3P (±0.8 kcal/mol)**

COC(=O)CC(C)(C)C#C/C(=N\O)[C@]1(P(C)C)CN1: 80.8
COC(=O)[C@H]1C[C@@H]1/C=N/CC(=O)N1CC[C@H]1P(C)C: 30.7
COC(=O)[C@H]1CO[C@H]2C[C@H](N)C[C@@H](P(C)C)[C@]21C#N: 0.0

**C7H7N5O (±0.6 kcal/mol)**

c1ccc(COc2nnn[nH]2)nc1: 12.7
NCc1cc2nn[nH]c2nc1C=O: 0.0

**C6H10BrFN4O2 (±0.2 kcal/mol)**

O/N=C\N1C[C@H](F)CN[C@]1(Br)/C=N\O: 7.6
O/N=C\N1C[C@H](F)CN[C@]1(Br)/C=N/O: 3.6
O/N=C/N1C[C@H](F)CN[C@]1(Br)/C=N/O: 2.0
O/N=C/N1C[C@H](F)CN[C@@]1(Br)/C=N/O: 0.0

**C14H18F3NOS2 (±0.3 kcal/mol)**

FC(F)(F)O[C@H]1CCCC[C@@H](CSc2ccncc2)CS1: 0.7
FC(F)(F)O[C@H]1CCCC[C@H](CSc2ccncc2)CS1: 0.0

**C12H10ClNO2 (±0.3 kcal/mol)**

O/N=C(/Cc1ccco1)c1ccc(Cl)cc1: 2.0
O/N=C(\Cc1ccco1)c1ccc(Cl)cc1: 0.0